# Conformers, calculated (gas phase, atoms numbered as in the SMILES, hydrogens last, from a machine-learned potential, ±0.1 kcal/mol)

## CS(=O)(=O)c1nc[nH]c1/N=C(/c1cnn[nH]1)C(F)F

conformer	shape	relative energy (kcal/mol)
1	C1-S2-C5-N6 52°; N8-C9-N10-C11 128°; N10-C11-C12-C13 174°; N10-C11-C17-F18 -156°	0.00
2	C1-S2-C5-N6 51°; N8-C9-N10-C11 136°; N10-C11-C12-C13 1°; N10-C11-C17-F18 -101°	0.82
3	C1-S2-C5-N6 -56°; N8-C9-N10-C11 -135°; N10-C11-C12-C13 15°; N10-C11-C17-F18 139°	1.67

## CS(=O)(=O)c1nc[nH]c1/N=C(\c1cnn[nH]1)C(F)F

conformer	shape	relative energy (kcal/mol)
1	C1-S2-C5-N6 -63°; N8-C9-N10-C11 127°; N10-C11-C12-C13 -36°; N10-C11-C17-F18 117°	0.00
2	C1-S2-C5-N6 34°; N8-C9-N10-C11 100°; N10-C11-C12-C13 -138°; N10-C11-C17-F18 -133°; hydrogen bond N16-H···O3 1.87 Å	0.18
3	C1-S2-C5-N6 0°; N8-C9-N10-C11 -94°; N10-C11-C12-C13 134°; N10-C11-C17-F18 -113°; hydrogen bond N16-H···O4 1.80 Å	0.67
4	C1-S2-C5-N6 -86°; N8-C9-N10-C11 -102°; N10-C11-C12-C13 126°; N10-C11-C17-F18 -115°; hydrogen bond N16-H···O4 1.91 Å	1.36
5	C1-S2-C5-N6 1°; N8-C9-N10-C11 -92°; N10-C11-C12-C13 133°; N10-C11-C17-F18 -6°; hydrogen bond N16-H···O3 1.79 Å	2.44

## C[C@@H](Cc1ccccc1)C(=O)O

conformer	shape	relative energy (kcal/mol)
1	C1-C2-C3-C4 -173°; C2-C3-C4-C5 -95°; C1-C2-C10-O11 -83°; C2-C10-O12-H24 -177°	0.00
2	C1-C2-C3-C4 -65°; C2-C3-C4-C5 102°; C1-C2-C10-O11 -27°; C2-C10-O12-H24 177°	0.43
3	C1-C2-C3-C4 62°; C2-C3-C4-C5 87°; C1-C2-C10-O11 -4°; C2-C10-O12-H24 -179°	0.76
4	C1-C2-C3-C4 -179°; C2-C3-C4-C5 -105°; C1-C2-C10-O11 108°; C2-C10-O12-H24 179°	0.95
5	C1-C2-C3-C4 -65°; C2-C3-C4-C5 103°; C1-C2-C10-O11 132°; C2-C10-O12-H24 -178°	1.03